Relaxed molecules, computed positions (Å). Atoms in the order of the SMILES, hydrogens last

# CC(=O)OC[S@](C)=O

atom x y z
C1 -1.321 -1.072 1.828
C2 -1.040 0.001 0.826
O3 -1.822 0.451 0.030
O4 0.248 0.415 0.928
C5 0.653 1.447 0.047
S6 1.697 0.866 -1.323
C7 0.587 -0.406 -1.924
O8 2.868 0.174 -0.743
H9 -2.346 -1.404 1.724
H10 -1.148 -0.688 2.831
H11 -0.635 -1.903 1.673
H12 1.287 2.123 0.615
H13 -0.204 1.965 -0.379
H14 0.470 -1.158 -1.147
H15 1.073 -0.844 -2.791
H16 -0.370 0.035 -2.196

Bonds of each atom but hydrogen, with their lengths:
C1: C2 1.495, H9 1.082, H10 1.088, H11 1.089
C2: C1 1.495, O3 1.203, O4 1.357
O3: C2 1.203
O4: C2 1.357, C5 1.416
C5: O4 1.416, S6 1.818, H12 1.087, H13 1.088
S6: C5 1.818, C7 1.792, O8 1.479
C7: S6 1.792, H14 1.088, H15 1.086, H16 1.088
O8: S6 1.479

Double bonds: C2=O3, S6=O8

Angles: C1–C2–O3 126°, C1–C2–O4 110°, O3–C2–O4 124°, C2–O4–C5 117°, O4–C5–S6 114°, C5–S6–C7 97°, C5–S6–O8 108°, C7–S6–O8 107°

# O=CN(CCO)C[C@H]1CO1

atom x y z
O1 2.722 0.228 1.019
C2 1.805 -0.519 0.745
N3 0.876 -0.309 -0.225
C4 1.065 0.802 -1.154
C5 0.133 1.976 -0.926
O6 -1.200 1.695 -1.294
C7 -0.129 -1.325 -0.461
C8 -1.291 -1.330 0.505
C9 -1.271 -0.667 1.807
O10 -2.000 -0.106 0.704
H11 1.638 -1.465 1.283
H12 2.097 1.130 -1.033
H13 0.925 0.428 -2.169
H14 0.201 2.299 0.117
H15 0.467 2.802 -1.554
H16 -1.602 1.198 -0.572
H17 0.325 -2.319 -0.421
H18 -0.517 -1.187 -1.469
H19 -1.946 -2.187 0.389
H20 -1.894 -1.047 2.605
H21 -0.403 -0.097 2.103

Bonds of each atom but hydrogen, with their lengths:
O1: C2 1.214
C2: O1 1.214, N3 1.359, H11 1.101
N3: C2 1.359, C4 1.461, C7 1.448
C4: N3 1.461, C5 1.516, H12 1.090, H13 1.091
C5: C4 1.516, O6 1.411, H14 1.094, H15 1.090
O6: C5 1.411, H16 0.964
C7: N3 1.448, C8 1.511, H17 1.094, H18 1.089
C8: C7 1.511, C9 1.461, O10 1.428, H19 1.085
C9: C8 1.461, O10 1.436, H20 1.081, H21 1.080
O10: C8 1.428, C9 1.436

Double bond: O1=C2

Angles: O1–C2–N3 126°, C2–N3–C4 119°, C2–N3–C7 119°, C4–N3–C7 121°, N3–C4–C5 114°, C4–C5–O6 113°, N3–C7–C8 116°, C7–C8–C9 124°, C7–C8–O10 118°, C9–C8–O10 60°, C8–C9–O10 59°, C8–O10–C9 61°

# C[S@](=O)[C@@H]1C[C@@H]1Cc1ccccc1

atom x y z
C1 0.730 -0.345 4.064
S2 1.014 0.010 2.327
O3 0.842 1.475 2.173
C4 -0.457 -0.796 1.747
C5 -0.325 -2.263 1.421
C6 -0.548 -1.272 0.320
C7 0.525 -1.005 -0.715
C8 0.179 0.158 -1.610
C9 -0.218 -0.068 -2.927
C10 -0.573 0.991 -3.757
C11 -0.533 2.293 -3.275
C12 -0.136 2.528 -1.961
C13 0.216 1.470 -1.132
H14 0.702 -1.422 4.216
H15 1.555 0.096 4.616
H16 -0.209 0.121 4.358
H17 -1.359 -0.434 2.224
H18 -1.128 -2.919 1.719
H19 0.669 -2.685 1.499
H20 -1.555 -1.233 -0.075
H21 0.643 -1.901 -1.327
H22 1.483 -0.834 -0.220
H23 -0.247 -1.082 -3.307
H24 -0.878 0.798 -4.776
H25 -0.807 3.119 -3.916
H26 -0.100 3.538 -1.579
H27 0.517 1.664 -0.109

Bonds of each atom but hydrogen, with their lengths:
C1: S2 1.796, H14 1.088, H15 1.086, H16 1.089
S2: C1 1.796, O3 1.483, C4 1.775
O3: S2 1.483
C4: S2 1.775, C5 1.509, C6 1.507, H17 1.083
C5: C4 1.509, C6 1.498, H18 1.079, H19 1.083
C6: C4 1.507, C5 1.498, C7 1.515, H20 1.082
C7: C6 1.515, C8 1.508, H21 1.091, H22 1.092
C8: C7 1.508, C9 1.394, C13 1.397
C9: C8 1.394, C10 1.392, H23 1.083
C10: C9 1.392, C11 1.389, H24 1.081
C11: C10 1.389, C12 1.393, H25 1.081
C12: C11 1.393, C13 1.389, H26 1.080
C13: C8 1.397, C12 1.389, H27 1.084

Double bond: S2=O3
Aromatic bonds: C8:C9, C8:C13, C9:C10, C10:C11, C11:C12, C12:C13

Angles: C1–S2–O3 106°, C1–S2–C4 95°, O3–S2–C4 109°, S2–C4–C5 116°, S2–C4–C6 120°, C5–C4–C6 60°, C4–C5–C6 60°, C4–C6–C5 60°, C4–C6–C7 123°, C5–C6–C7 121°, C6–C7–C8 112°, C7–C8–C9 120°, C7–C8–C13 121°, C9–C8–C13 119°, C8–C9–C10 121°, C9–C10–C11 120°, C10–C11–C12 120°, C11–C12–C13 120°, C8–C13–C12 120°

# N#C[C@H]1CC[C@H](CO)C1=O

atom x y z
N1 -2.147 -3.323 0.335
C2 -1.781 -2.228 0.391
C3 -1.283 -0.864 0.490
C4 -0.313 -0.603 1.650
C5 0.499 0.601 1.163
C6 0.763 0.299 -0.311
C7 1.083 1.489 -1.204
O8 1.420 1.096 -2.512
C9 -0.496 -0.419 -0.761
O10 -0.867 -0.570 -1.897
H11 -2.139 -0.187 0.557
H12 -0.831 -0.428 2.589
H13 0.339 -1.468 1.777
H14 1.414 0.745 1.732
H15 -0.097 1.514 1.252
H16 1.578 -0.428 -0.399
H17 0.231 2.179 -1.202
H18 1.943 2.025 -0.805
H19 0.684 0.572 -2.847

Bonds of each atom but hydrogen, with their lengths:
N1: C2 1.156
C2: N1 1.156, C3 1.455
C3: C2 1.455, C4 1.534, C9 1.544, H11 1.093
C4: C3 1.534, C5 1.532, H12 1.087, H13 1.091
C5: C4 1.532, C6 1.528, H14 1.087, H15 1.094
C6: C5 1.528, C7 1.522, C9 1.518, H16 1.096
C7: C6 1.522, O8 1.407, H17 1.096, H18 1.089
O8: C7 1.407, H19 0.964
C9: C3 1.544, C6 1.518, O10 1.205
O10: C9 1.205

Double bond: C9=O10
Triple bond: N1#C2

Angles: N1–C2–C3 178°, C2–C3–C4 115°, C2–C3–C9 113°, C4–C3–C9 104°, C3–C4–C5 103°, C4–C5–C6 104°, C5–C6–C7 117°, C5–C6–C9 104°, C7–C6–C9 112°, C6–C7–O8 112°, C3–C9–C6 109°, C3–C9–O10 125°, C6–C9–O10 126°

# CS[C@H](C=O)/C=C/c1ccc(N)cc1

atom x y z
C1 4.392 -2.079 1.880
S2 3.247 -1.817 0.511
C3 1.761 -1.313 1.445
C4 1.355 -2.544 2.213
O5 1.586 -2.712 3.387
C6 0.707 -0.887 0.479
C7 0.186 0.347 0.474
C8 -0.851 0.863 -0.418
C9 -1.230 2.203 -0.313
C10 -2.206 2.750 -1.132
C11 -2.842 1.963 -2.092
N12 -3.781 2.515 -2.961
C13 -2.470 0.619 -2.206
C14 -1.496 0.082 -1.384
H15 4.023 -2.839 2.566
H16 4.561 -1.150 2.416
H17 5.326 -2.415 1.435
H18 2.024 -0.515 2.139
H19 0.869 -3.326 1.604
H20 0.378 -1.636 -0.232
H21 0.564 1.058 1.203
H22 -0.752 2.828 0.428
H23 -2.476 3.793 -1.031
H24 -4.257 3.326 -2.604
H25 -4.423 1.852 -3.360
H26 -2.954 -0.005 -2.949
H27 -1.241 -0.963 -1.498

Bonds of each atom but hydrogen, with their lengths:
C1: S2 1.804, H15 1.088, H16 1.086, H17 1.088
S2: C1 1.804, C3 1.826
C3: S2 1.826, C4 1.507, C6 1.492, H18 1.090
C4: C3 1.507, O5 1.208, H19 1.104
O5: C4 1.208
C6: C3 1.492, C7 1.339, H20 1.084
C7: C6 1.339, C8 1.462, H21 1.086
C8: C7 1.462, C9 1.397, C14 1.400
C9: C8 1.397, C10 1.387, H22 1.081
C10: C9 1.387, C11 1.395, H23 1.082
C11: C10 1.395, N12 1.393, C13 1.399
N12: C11 1.393, H24 1.006, H25 1.005
C13: C11 1.399, C14 1.383, H26 1.084
C14: C8 1.400, C13 1.383, H27 1.082

Double bonds: C4=O5, C6=C7
Aromatic bonds: C8:C9, C8:C14, C9:C10, C10:C11, C11:C13, C13:C14

Angles: C1–S2–C3 100°, S2–C3–C4 105°, S2–C3–C6 109°, C4–C3–C6 112°, C3–C4–O5 124°, C3–C6–C7 123°, C6–C7–C8 127°, C7–C8–C9 119°, C7–C8–C14 123°, C9–C8–C14 118°, C8–C9–C10 122°, C9–C10–C11 120°, C10–C11–N12 121°, C10–C11–C13 118°, N12–C11–C13 121°, C11–C13–C14 121°, C8–C14–C13 121°

# CN(C)C[C@H](CN)Cc1ccccc1

atom x y z
C1 -2.964 -0.247 1.392
N2 -2.259 -1.350 0.766
C3 -3.149 -2.489 0.638
C4 -1.742 -0.978 -0.542
C5 -0.604 0.036 -0.496
C6 -0.132 0.360 -1.912
N7 0.462 -0.808 -2.566
C8 0.537 -0.471 0.395
C9 1.674 0.507 0.512
C10 1.504 1.708 1.205
C11 2.537 2.632 1.299
C12 3.766 2.371 0.700
C13 3.952 1.178 0.014
C14 2.913 0.255 -0.075
H15 -3.352 -0.565 2.358
H16 -2.290 0.591 1.561
H17 -3.808 0.106 0.778
H18 -4.016 -2.272 -0.006
H19 -3.521 -2.777 1.621
H20 -2.607 -3.331 0.212
H21 -1.370 -1.879 -1.030
H22 -2.552 -0.577 -1.179
H23 -0.973 0.978 -0.076
H24 0.551 1.215 -1.869
H25 -0.997 0.668 -2.503
H26 0.507 -0.658 -3.565
H27 1.418 -0.927 -2.259
H28 0.126 -0.691 1.381
H29 0.901 -1.420 -0.005
H30 0.554 1.915 1.681
H31 2.386 3.553 1.845
H32 4.570 3.089 0.771
H33 4.905 0.961 -0.448
H34 3.073 -0.682 -0.596

Bonds of each atom but hydrogen, with their lengths:
C1: N2 1.451, H15 1.088, H16 1.089, H17 1.102
N2: C1 1.451, C3 1.451, C4 1.455
C3: N2 1.451, H18 1.102, H19 1.090, H20 1.088
C4: N2 1.455, C5 1.525, H21 1.090, H22 1.106
C5: C4 1.525, C6 1.527, C8 1.534, H23 1.095
C6: C5 1.527, N7 1.465, H24 1.095, H25 1.092
N7: C6 1.465, H26 1.011, H27 1.011
C8: C5 1.534, C9 1.504, H28 1.091, H29 1.092
C9: C8 1.504, C10 1.397, C14 1.394
C10: C9 1.397, C11 1.389, H30 1.083
C11: C10 1.389, C12 1.392, H31 1.081
C12: C11 1.392, C13 1.389, H32 1.080
C13: C12 1.389, C14 1.393, H33 1.081
C14: C9 1.394, C13 1.393, H34 1.084

Aromatic bonds: C9:C10, C9:C14, C10:C11, C11:C12, C12:C13, C13:C14

Angles: C1–N2–C3 110°, C1–N2–C4 111°, C3–N2–C4 110°, N2–C4–C5 114°, C4–C5–C6 110°, C4–C5–C8 111°, C6–C5–C8 112°, C5–C6–N7 112°, C5–C8–C9 113°, C8–C9–C10 120°, C8–C9–C14 121°, C10–C9–C14 118°, C9–C10–C11 121°, C10–C11–C12 120°, C11–C12–C13 119°, C12–C13–C14 120°, C9–C14–C13 121°